Calculated reaction enthalpies from bond strengths (isolated molecules, 298.15 K, bond dissociation enthalpies in kJ/mol, ±2 kJ/mol)

CC(=O)OCOCC(N)=O + Br -> CBr + NC(=O)COCOC=O
Broken: C-C in CC(=O)OCOCC(N)=O 395.2, Br-H in Br 364.7
Formed: C-Br in CBr 293.5, C-H in NC(=O)COCOC=O 412.5
ΔH = 759.9 - 706.0 = 53.9 kJ/mol